## Computed conformers (gas phase, atoms numbered as in the SMILES, hydrogens last, ±0.4 kJ/mol)

### CC(=O)OCNC(=O)Cc1ccccc1

conformer	shape	energy above the lowest (kJ/mol)
1	C1-C2-O4-C5 174°; C2-O4-C5-N6 -65°; O4-C5-N6-C7 -77°; C5-N6-C7-O8 -21°; N6-C7-C9-C10 -75°	0.0
2	C1-C2-O4-C5 180°; C2-O4-C5-N6 -68°; O4-C5-N6-C7 -92°; C5-N6-C7-O8 -5°; N6-C7-C9-C10 11°	0.9
3	C1-C2-O4-C5 180°; C2-O4-C5-N6 68°; O4-C5-N6-C7 90°; C5-N6-C7-O8 6°; N6-C7-C9-C10 -15°	1.0
4	C1-C2-O4-C5 -177°; C2-O4-C5-N6 179°; O4-C5-N6-C7 -85°; C5-N6-C7-O8 -8°; N6-C7-C9-C10 -17°	11.1
5	C1-C2-O4-C5 177°; C2-O4-C5-N6 -162°; O4-C5-N6-C7 82°; C5-N6-C7-O8 -163°; N6-C7-C9-C10 -83°	13.4

### CC(C)(C)CC(=O)NCC#N

conformer	shape	energy above the lowest (kJ/mol)
1	C1-C2-C5-C6 -58°; C2-C5-C6-O7 -80°; C5-C6-N8-C9 -168°; C6-N8-C9-C10 85°	0.0
2	C1-C2-C5-C6 -55°; C2-C5-C6-O7 -73°; C5-C6-N8-C9 -176°; C6-N8-C9-C10 178°	3.0
3	C1-C2-C5-C6 -180°; C2-C5-C6-O7 -2°; C5-C6-N8-C9 -173°; C6-N8-C9-C10 93°	5.3
4	C1-C2-C5-C6 180°; C2-C5-C6-O7 0°; C5-C6-N8-C9 176°; C6-N8-C9-C10 173°	6.9
5	C1-C2-C5-C6 179°; C2-C5-C6-O7 3°; C5-C6-N8-C9 -16°; C6-N8-C9-C10 -72°	17.2

### CC(C)(C)CC(=O)NCCC#N

conformer	shape	energy above the lowest (kJ/mol)
1	C1-C2-C5-C6 62°; C2-C5-C6-O7 -79°; C5-C6-N8-C9 -176°; C6-N8-C9-C10 74°; N8-C9-C10-C11 62°	0.0
2	C1-C2-C5-C6 65°; C2-C5-C6-O7 -72°; C5-C6-N8-C9 177°; C6-N8-C9-C10 -75°; N8-C9-C10-C11 -61°	1.5
3	C1-C2-C5-C6 67°; C2-C5-C6-O7 -70°; C5-C6-N8-C9 -180°; C6-N8-C9-C10 75°; N8-C9-C10-C11 178°	6.6
4	C1-C2-C5-C6 -56°; C2-C5-C6-O7 -73°; C5-C6-N8-C9 -176°; C6-N8-C9-C10 -75°; N8-C9-C10-C11 -178°	6.8

### CC(C)(C)CC(=O)NCCC(=O)O

conformer	shape	energy above the lowest (kJ/mol)
1	C1-C2-C5-C6 -52°; C2-C5-C6-O7 -71°; C5-C6-N8-C9 -171°; C6-N8-C9-C10 78°; N8-C9-C10-C11 61°	0.0
2	C1-C2-C5-C6 52°; C2-C5-C6-O7 72°; C5-C6-N8-C9 171°; C6-N8-C9-C10 -77°; N8-C9-C10-C11 -62°	0.0
3	C1-C2-C5-C6 -53°; C2-C5-C6-O7 -71°; C5-C6-N8-C9 177°; C6-N8-C9-C10 -85°; N8-C9-C10-C11 -64°	2.6
4	C1-C2-C5-C6 52°; C2-C5-C6-O7 66°; C5-C6-N8-C9 -175°; C6-N8-C9-C10 79°; N8-C9-C10-C11 63°	2.7
5	C1-C2-C5-C6 -173°; C2-C5-C6-O7 -69°; C5-C6-N8-C9 -178°; C6-N8-C9-C10 74°; N8-C9-C10-C11 179°	11.5

### CC(C)(C)CC(=O)NCF

conformer	shape	energy above the lowest (kJ/mol)
1	C1-C2-C5-C6 63°; C2-C5-C6-O7 -80°; C5-C6-N8-C9 -169°; C6-N8-C9-F10 86°	0.0
2	C1-C2-C5-C6 -61°; C2-C5-C6-O7 -3°; C5-C6-N8-C9 -12°; C6-N8-C9-F10 -75°	8.1
3	C1-C2-C5-C6 60°; C2-C5-C6-O7 -77°; C5-C6-N8-C9 12°; C6-N8-C9-F10 75°	8.9
4	C1-C2-C5-C6 170°; C2-C5-C6-O7 60°; C5-C6-N8-C9 5°; C6-N8-C9-F10 78°	10.7

### CC(C)(C)CC(=O)NCO

conformer	shape	energy above the lowest (kJ/mol)
1	C1-C2-C5-C6 -65°; C2-C5-C6-O7 76°; C5-C6-N8-C9 172°; C6-N8-C9-O10 -62°; N8-C9-O10-H25 68°; hydrogen bond O10-H···O7 2.27 Å	0.0
2	C1-C2-C5-C6 -174°; C2-C5-C6-O7 -72°; C5-C6-N8-C9 176°; C6-N8-C9-O10 -64°; N8-C9-O10-H25 67°; hydrogen bond O10-H···O7 2.29 Å	1.2
3	C1-C2-C5-C6 65°; C2-C5-C6-O7 -14°; C5-C6-N8-C9 172°; C6-N8-C9-O10 -63°; N8-C9-O10-H25 68°	4.4